Calculated isomers of C6H10BrCl (isolated molecules, 298.15 K, ±0.18 kcal/mol)

isomer: enthalpy above the lowest of these (kcal/mol)
Cl[C@H]1CC[C@H](Br)CC1: 0.0
Cl[C@H]1CC[C@@H](Br)CC1: 0.7